# Enthalpies of homolysis of O=Cc1cccc2ccc(F)cc12 (calculated, isolated molecules, 298.15 K, ±0.6 kcal/mol)

bond	radicals formed	enthalpy of homolysis (kcal/mol)
C-C	formyl radical, [CH]=O + Fc1ccc2ccc[c]c2c1	98.7
C-F	O=Cc1cccc2cc[c]cc12 + fluorine atom, [F]	126.5
C-H	O=[C]c1cccc2ccc(F)cc12 + hydrogen atom, [H]	90.4
C-H	O=Cc1[c]ccc2ccc(F)cc12 + hydrogen atom, [H]	113.3
C-H	O=Cc1c[c]cc2ccc(F)cc12 + hydrogen atom, [H]	113.5
C-H	O=Cc1cc[c]c2ccc(F)cc12 + hydrogen atom, [H]	113.1
C-H	O=Cc1cccc2[c]cc(F)cc12 + hydrogen atom, [H]	113.5
C-H	O=Cc1cccc2c[c]c(F)cc12 + hydrogen atom, [H]	115.2
C-H	O=Cc1cccc2ccc(F)[c]c12 + hydrogen atom, [H]	115.2